Calculated heats of reaction (isolated molecules, 298.15 K, ±0.04 eV)

| reaction | heat of reaction (eV) | ΔG (eV) | log10 K |
| --- | --- | --- | --- |
| O=C(O)c1cccc(CCCl)c1-c1ccccc1 + Cl ⇌ CCc1cccc(C(=O)O)c1-c1ccccc1 + ClCl | 1.257 | 1.213 | -20.5 |
| CCc1cccc(C(=O)O)c1-c1ccc([N+](=O)[O-])cc1 + O ⇌ CCc1cccc(C(=O)O)c1-c1ccccc1 + O[N+](=O)[O-] | 1.353 | 1.280 | -21.6 |
| CCc1ccc(Cl)c(C(=O)O)c1-c1ccccc1 + Cl ⇌ CCc1cccc(C(=O)O)c1-c1ccccc1 + ClCl | 1.165 | 1.151 | -19.5 |
| CCc1cccc(C(=O)OC)c1-c1ccccc1 + O ⇌ CCc1cccc(C(=O)O)c1-c1ccccc1 + CO | 0.225 | 0.170 | -2.9 |
| CCc1cccc(C(=O)NC)c1-c1ccccc1 + O ⇌ CCc1cccc(C(=O)O)c1-c1ccccc1 + CN | 0.375 | 0.347 | -5.9 |
| CCc1cccc(C(=O)O)c1-c1cccc(Cl)c1 + Cl ⇌ CCc1cccc(C(=O)O)c1-c1ccccc1 + ClCl | 1.287 | 1.254 | -21.2 |
| CC(Cl)c1cccc(C(=O)O)c1-c1ccccc1 + Cl ⇌ CCc1cccc(C(=O)O)c1-c1ccccc1 + ClCl | 1.297 | 1.260 | -21.3 |
| CCc1cccc(C(=O)O)c1-c1ccccc1[N+](=O)[O-] + O ⇌ CCc1cccc(C(=O)O)c1-c1ccccc1 + O[N+](=O)[O-] | 1.273 | 1.187 | -20.1 |